## Computed proton affinities (isolated molecules, 298.15 K, ±0.02 eV)

### C=CC(=O)OCC1CCC1

{"ion_formed": "C=CC(=[OH+])OCC1CCC1", "atom": "O", "proton_affinity_ev": 8.767}
{"ion_formed": "C=CC(=O)[OH+]CC1CCC1", "atom": "O", "proton_affinity_ev": 7.973}

### OCc1cccc(CCCc2ccccc2)c1

{"ion_formed": "[OH2+]Cc1cccc(CCCc2ccccc2)c1", "atom": "O", "proton_affinity_ev": 8.883}